Reaction enthalpies from bond strengths, calculated (gas phase, 298.15 K, bond dissociation enthalpies in kJ/mol, machine-learned potential, ±1.9 kJ/mol)

O=Cc1ccns1 + hydrogen chloride, Cl → O=CCl + c1cnsc1: ΔH 15.7 kJ/mol
  broken: C-C in O=Cc1ccns1 422.2, Cl-H in hydrogen chloride, Cl 431.1
  formed: C-Cl in O=CCl 347.1, C-H in c1cnsc1 490.5